Computed acidities (isolated molecules, 298.15 K, from a machine-learned potential, ±0.6 kcal/mol):

**CC(=O)c1cc(S(C)(=O)=O)ccn1**

ion formed	atom	deprotonation enthalpy (kcal/mol)
[CH2-]C(=O)c1cc(S(C)(=O)=O)ccn1	C	352.9
[CH2-]S(=O)(=O)c1ccnc(C(C)=O)c1	C	353.3

**CC(=O)c1ccnc(-c2ccccc2)c1**

ion formed	atom	deprotonation enthalpy (kcal/mol)
[CH2-]C(=O)c1ccnc(-c2ccccc2)c1	C	353.8

**CC(=O)c1ccnc(Br)c1**

ion formed	atom	deprotonation enthalpy (kcal/mol)
[CH2-]C(=O)c1ccnc(Br)c1	C	350.3

**CC(=O)c1ccnc(C#N)c1**

ion formed	atom	deprotonation enthalpy (kcal/mol)
[CH2-]C(=O)c1ccnc(C#N)c1	C	345.5

**CC(=O)c1ccnc(C(=O)O)c1**

ion formed	atom	deprotonation enthalpy (kcal/mol)
CC(=O)c1ccnc(C(=O)[O-])c1	O	339.0
[CH2-]C(=O)c1ccnc(C(=O)O)c1	C	347.1

**CC(=O)c1ccnc(C(C)(C)C)c1**

ion formed	atom	deprotonation enthalpy (kcal/mol)
[CH2-]C(=O)c1ccnc(C(C)(C)C)c1	C	356.0

**CC(=O)c1ccnc(C(F)(F)F)c1**

ion formed	atom	deprotonation enthalpy (kcal/mol)
[CH2-]C(=O)c1ccnc(C(F)(F)F)c1	C	347.7

**CC(=O)c1ccnc(C(N)=O)c1**

ion formed	atom	deprotonation enthalpy (kcal/mol)
[CH2-]C(=O)c1ccnc(C(N)=O)c1	C	352.6
CC(=O)c1ccnc(C([NH-])=O)c1	N	356.8